Proton affinities of COC1CCCC1C (computed, gas phase, 298.15 K, ±0.5 kcal/mol)

ion formed: atom | proton affinity (kcal/mol)
C[OH+]C1CCCC1C: O | 200.1